## Vibrations (computed, isolated molecules, harmonic)

### COC(=O)CC=C=COc1ccccc1, C12H12O3

Harmonic vibrations (cm^-1): 19, 25, 32, 46, 63, 121, 140, 153, 178, 222, 272, 309, 354, 393, 420, 429, 503, 520, 542, 583, 620, 636, 703, 713, 767, 782, 837, 850, 884, 909, 913, 949, 980, 999, 1013, 1018, 1042, 1050, 1098, 1110, 1170, 1181, 1186, 1192, 1200, 1220, 1238, 1274, 1320, 1327, 1354, 1376, 1457, 1472, 1482, 1492, 1497, 1509, 1530, 1640, 1650, 1798, 2042, 3043, 3067, 3121, 3149, 3161, 3162, 3182, 3185, 3192, 3204, 3209, 3214
Zero-point energy: 5.808 eV
Entropy at 298.15 K (vibrations below 60 cm^-1 counted as 60): 513.6 J/(mol K)
Rotational constants (GHz): 2.881, 0.156, 0.151

### COC(=O)CC=C=Cc1ccc(Cl)cc1, C12H11ClO2

Harmonic vibrations (cm^-1): 21, 28, 46, 53, 88, 122, 152, 175, 181, 242, 253, 314, 336, 351, 382, 405, 417, 505, 537, 546, 622, 640, 683, 698, 727, 782, 832, 840, 859, 894, 904, 926, 965, 1000, 1032, 1033, 1049, 1117, 1126, 1140, 1186, 1200, 1211, 1217, 1219, 1234, 1290, 1320, 1339, 1370, 1424, 1464, 1472, 1479, 1497, 1509, 1533, 1618, 1643, 1793, 2019, 3064, 3067, 3115, 3150, 3150, 3153, 3176, 3180, 3183, 3211, 3213
Zero-point energy: 5.438 eV
Entropy at 298.15 K (vibrations below 60 cm^-1 counted as 60): 515.9 J/(mol K)
Rotational constants (GHz): 0.969, 0.213, 0.178

### COC=C=CCB(O)O, C5H9BO3

Harmonic vibrations (cm^-1): 31, 45, 72, 119, 140, 207, 245, 314, 362, 410, 427, 492, 552, 596, 639, 675, 754, 828, 860, 915, 939, 995, 1033, 1055, 1122, 1174, 1184, 1207, 1217, 1251, 1349, 1372, 1441, 1451, 1459, 1490, 1495, 1511, 2009, 3025, 3040, 3092, 3096, 3118, 3161, 3200, 3826, 3855
Zero-point energy: 3.896 eV
Entropy at 298.15 K (vibrations below 60 cm^-1 counted as 60): 423.0 J/(mol K)
Rotational constants (GHz): 4.385, 0.622, 0.576